Calculated positions (Å) and forces (eV/Å, ±0.009), a distorted molecule. Atoms in the order of the SMILES, hydrogens last

**O=C(O)[C@@H](O)CBr**

Energy above the relaxed shape: 1.61 eV

atom  x (Å)  y (Å)  z (Å)  Fx (eV/Å)  Fy (eV/Å)  Fz (eV/Å)
O1    2.00   -0.48  0.45   0.30       -1.11      -0.67
C2    0.86   -0.73  0.18   -2.09      3.12       1.78
O3    0.23   -1.66  -0.44  6.32       -5.59      -2.96
C4    -0.31  0.13   0.60   0.19       1.15       0.71
O5    0.14   1.20   1.39   -0.09      0.28       0.15
C6    -1.11  0.61   -0.59  -0.07      0.07       0.07
Br7   0.00   1.55   -1.87  0.02       0.00       -0.02
H8    1.27   -2.29  -0.77  -4.51      1.91       0.92
H9    -0.99  -0.49  1.20   0.02       0.06       0.02
H10   1.10   1.20   1.32   -0.07      0.01       0.00
H11   -1.56  -0.22  -1.13  -0.02      0.07       0.01
H12   -1.87  1.32   -0.27  0.00       0.03       -0.01